C60 fullerenes with a closed shell (from a machine-learned potential, ±4 kcal/mol), calculated

cage,pairs of pentagons that share an edge,roundness (shortest over longest axis),energy above the lowest C60 cage with a closed shell (kcal/mol)
C60 no. 1795,5,0.87,115.2
C60 no. 1577,5,0.78,119.7
C60 no. 1525,6,0.73,144.4
C60 no. 1694,7,0.81,149.1
C60 no. 1547,6,0.69,152.4
C60 no. 879,7,0.80,152.4
C60 no. 892,7,0.74,155.0
C60 no. 849,7,0.79,156.1
C60 no. 1348,7,0.80,157.6
C60 no. 188,8,0.70,167.2
C60 no. 1349,7,0.75,170.3
C60 no. 665,8,0.69,187.3
C60 no. 1498,7,0.66,192.1
C60 no. 556,9,0.70,193.2
C60 no. 1063,8,0.74,194.9
C60 no. 490,10,0.69,199.7
C60 no. 1459,8,0.66,211.3
C60 no. 83,13,0.57,272.7
C60 no. 128,11,0.56,275.1
C60 no. 57,12,0.54,293.7